Reaction enthalpies from bond strengths, computed (gas phase, 298.15 K, bond dissociation enthalpies in kcal/mol, from a machine-learned potential, ±0.6 kcal/mol):

C=CC1CCCC(Cc2ccccc2)N1 + N -> C=CC1CCCC(N)N1 + Cc1ccccc1: ΔH 7.2 kcal/mol
  broken: C-C in C=CC1CCCC(Cc2ccccc2)N1 72.5, N-H in N 107.2
  formed: C-N in C=CC1CCCC(N)N1 83.0, C-H in Cc1ccccc1 89.5